Conformers (calculated, isolated molecules, atoms numbered as in the SMILES, hydrogens last, from a machine-learned potential, ±0.004 eV):

C=C[C@H](O/C=C\[C@@H]1CO1)C(F)(F)F

| conformer | shape | relative energy (eV) |
| --- | --- | --- |
| 1 | C1-C2-C3-O4 -5°; C2-C3-O4-C5 148°; C3-O4-C5-C6 170°; C5-C6-C7-C8 -155°; C2-C3-C10-F11 -179° | 0.000 |
| 2 | C1-C2-C3-O4 -125°; C2-C3-O4-C5 74°; C3-O4-C5-C6 -156°; C5-C6-C7-C8 -150°; C2-C3-C10-F11 59° | 0.001 |
| 3 | C1-C2-C3-O4 -126°; C2-C3-O4-C5 69°; C3-O4-C5-C6 -175°; C5-C6-C7-C8 -149°; C2-C3-C10-F11 58° | 0.003 |
| 4 | C1-C2-C3-O4 -4°; C2-C3-O4-C5 148°; C3-O4-C5-C6 161°; C5-C6-C7-C8 -55°; C2-C3-C10-F11 -59° | 0.067 |

CC#C/C=N/OC(=O)CCC#N

| conformer | shape | relative energy (eV) |
| --- | --- | --- |
| 1 | C4-N5-O6-C7 180°; N5-O6-C7-O8 -180°; O6-C7-C9-C10 180°; C7-C9-C10-C11 180° | 0.000 |
| 2 | C4-N5-O6-C7 180°; N5-O6-C7-O8 0°; O6-C7-C9-C10 180°; C7-C9-C10-C11 180° | 0.027 |
| 3 | C4-N5-O6-C7 179°; N5-O6-C7-O8 178°; O6-C7-C9-C10 -175°; C7-C9-C10-C11 72° | 0.043 |
| 4 | C4-N5-O6-C7 169°; N5-O6-C7-O8 -5°; O6-C7-C9-C10 157°; C7-C9-C10-C11 -71° | 0.065 |
| 5 | C4-N5-O6-C7 178°; N5-O6-C7-O8 179°; O6-C7-C9-C10 78°; C7-C9-C10-C11 178° | 0.074 |

CC#C/C=N\OC(=O)CCC#N

| conformer | shape | relative energy (eV) |
| --- | --- | --- |
| 1 | C4-N5-O6-C7 -180°; N5-O6-C7-O8 -180°; O6-C7-C9-C10 -180°; C7-C9-C10-C11 -179° | 0.000 |
| 2 | C4-N5-O6-C7 -179°; N5-O6-C7-O8 0°; O6-C7-C9-C10 179°; C7-C9-C10-C11 180° | 0.009 |
| 3 | C4-N5-O6-C7 -180°; N5-O6-C7-O8 0°; O6-C7-C9-C10 -180°; C7-C9-C10-C11 180° | 0.010 |
| 4 | C4-N5-O6-C7 178°; N5-O6-C7-O8 177°; O6-C7-C9-C10 -174°; C7-C9-C10-C11 72° | 0.042 |

CC(C)C1=CCC[C@H]1c1ccncc1

| conformer | shape | relative energy (eV) |
| --- | --- | --- |
| 1 | C1-C2-C4-C5 -7°; C7-C8-C9-C10 65° | 0.000 |
| 2 | C1-C2-C4-C5 -6°; C7-C8-C9-C10 -108° | 0.023 |
| 3 | C1-C2-C4-C5 -122°; C7-C8-C9-C10 -104° | 0.049 |
| 4 | C1-C2-C4-C5 -107°; C7-C8-C9-C10 -114° | 0.057 |
| 5 | C1-C2-C4-C5 122°; C7-C8-C9-C10 -122° | 0.081 |